# Computed proton affinities (gas phase, 298.15 K, ±0.5 kcal/mol)

## NCc1cncnn1

ion formed: atom, proton affinity (kcal/mol)
NCc1cncn[nH+]1: N, 218.8
NCc1cnc[nH+]n1: N, 214.4
NCc1c[nH+]cnn1: N, 206.0

## FC(F)(F)C1CC(S)CO1

FC(F)(F)C1CC([SH2+])CO1: S, 184.5
FC(F)(F)C1CC(S)C[OH+]1: O, 183.7

## NCC1CCN(C(N)=O)CC1

NC(=O)N1CCC(C[NH3+])CC1: N, 226.7
NCC1CCN(C(N)=[OH+])CC1: O, 221.7

## CC(COc1ncccc1B(O)O)N1CCc2c1ccnc2S

CC(COc1ncccc1B(O)O)N1CCc2c1cc[nH+]c2S: N, 239.8
CC(COc1ncccc1B(O)O)[NH+]1CCc2c1ccnc2S: N, 227.1
CC(COc1[nH+]cccc1B(O)O)N1CCc2c1ccnc2S: N, 226.4
CC(COc1ncccc1B(O)[OH2+])N1CCc2c1ccnc2S: O, 201.1
CC(COc1ncccc1B(O)O)N1CCc2c1ccnc2[SH2+]: S, 198.7
CC(C[OH+]c1ncccc1B(O)O)N1CCc2c1ccnc2S: O, 196.0